Tautomeric equilibria (computed, isolated molecules, 298.15 K, ±0.018 eV)

tautomer A,tautomer B,ΔH (A to B) (eV),ΔG (A to B) (eV)
OC(=CCl)CCl,O=C(CCl)CCl,-0.239,-0.242
CC(=O)CCC=C(O)O,CC(=O)CCCC(=O)O,-0.898,-0.938
C=C(O)CCCC(=O)O,CC(=O)CCCC(=O)O,-0.504,-0.579
CC(O)=CCC=C(O)O,CC(=O)CCCC(=O)O,-1.517,-1.550
C=C(O)CCC=C(O)O,CC(=O)CCCC(=O)O,-1.673,-1.674
C=C(O)OCN=C=S,CC(=O)OCN=C=S,-1.126,-1.154
C=Cc1c[nH]ccc1=N,C=Cc1cnccc1N,-0.635,-0.628
CCN=C(O)NC1CC1,CCNC(=O)NC1CC1,-0.804,-0.788
CCNC(O)=NC1CC1,CCNC(=O)NC1CC1,-0.710,-0.712
O=C(O)C(=O)C(O)O,O=C(O)C(O)C(=O)O,-0.888,-0.851
O=C(O)C(O)=C(O)O,O=C(O)C(O)C(=O)O,-0.544,-0.527
NC1=CC(S)CCC1O,NC1CC(S)CCC1=O,-0.357,-0.380
NC1=C(O)CCC(S)C1,NC1CC(S)CCC1=O,-0.219,-0.251
NC1CC(S)CC=C1O,NC1CC(S)CCC1=O,-0.345,-0.394
N=C1CC(S)CCC1O,NC1CC(S)CCC1=O,-0.166,-0.202
CC(S)CC=CO,CC(S)CCC=O,-0.312,-0.346